Bond strengths (computed, gas phase, 298.15 K, some bonds left out, ±0.5 kcal/mol)

C=CC=C(S)C=O:

bond	radicals formed	bond dissociation enthalpy (kcal/mol)
S-H	C=CC=C([S])C=O + [H]	82.1
C-H	C=CC=C(S)[C]=O + [H]	91.7
C-S	C=CC=[C]C=O + [SH]	92.2
C-C	C=CC=[C]S + [CH]=O	95.3
C-H	C=[C]C=C(S)C=O + [H]	96.0
C-H	C=C[C]=C(S)C=O + [H]	104.6
C-H	[CH]=CC=C(S)C=O + [H]	112.0
C-C	[CH]=C + [CH]=C(S)C=O	119.2

C=CC=C(SC)C(=O)C#CC:

bond	radicals formed	bond dissociation enthalpy (kcal/mol)
C-S	C=CC=C([S])C(=O)C#CC + [CH3]	65.9
C-S	C=CC=[C]C(=O)C#CC + C[S]	86.5
C-C	C=CC=[C]SC + CC#C[C]=O	88.0
C-H	[CH2]C#CC(=O)C(=CC=C)SC + [H]	90.2
C-H	C=[C]C=C(SC)C(=O)C#CC + [H]	94.4
C-H	[CH2]SC(=CC=C)C(=O)C#CC + [H]	95.8
C-H	C=C[C]=C(SC)C(=O)C#CC + [H]	103.0
C-H	[CH]=CC=C(SC)C(=O)C#CC + [H]	111.7
C-C	C=CC=C([C]=O)SC + [C]#CC	115.0
C-C	[CH]=C + [CH]=C(SC)C(=O)C#CC	117.1
C-C	[C]#CC(=O)C(=CC=C)SC + [CH3]	126.1

C=CC=C(SC)C(=O)C1CO1:

bond	radicals formed	bond dissociation enthalpy (kcal/mol)
C-S	C=CC=C([S])C(=O)C1CO1 + [CH3]	64.5
C-S	C=CC=[C]C(=O)C1CO1 + C[S]	83.6
C-C	C=CC=C([C]=O)SC + [CH]1CO1	85.2
C-C	C=CC=[C]SC + O=[C]C1CO1	88.5
C-H	[CH2]SC(=CC=C)C(=O)C1CO1 + [H]	94.7
C-H	C=[C]C=C(SC)C(=O)C1CO1 + [H]	95.2
C-H	C=CC=C(SC)C(=O)[C]1CO1 + [H]	96.2
C-H	C=C[C]=C(SC)C(=O)C1CO1 + [H]	101.8
C-H	C=CC=C(SC)C(=O)C1[CH]O1 + [H]	104.2
C-H	[CH]=CC=C(SC)C(=O)C1CO1 + [H]	111.9
C-C	[CH]=C + [CH]=C(SC)C(=O)C1CO1	115.5

C=CC=C(SC)C(=O)OC(C)=O:

bond	radicals formed	bond dissociation enthalpy (kcal/mol)
C-S	C=CC=C([S])C(=O)OC(C)=O + [CH3]	65.9
C-S	C=CC=[C]C(=O)OC(C)=O + C[S]	86.0
C-O	C=CC=C([C]=O)SC + CC([O])=O	86.4
C-O	C=CC=C(SC)C([O])=O + C[C]=O	88.3
C-C	C=CC=C(SC)C(=O)O[C]=O + [CH3]	90.8
C-C	C=CC=[C]SC + CC(=O)O[C]=O	92.9
C-H	[CH2]SC(=CC=C)C(=O)OC(C)=O + [H]	95.9
C-H	C=[C]C=C(SC)C(=O)OC(C)=O + [H]	97.6
C-H	[CH2]C(=O)OC(=O)C(=CC=C)SC + [H]	97.7
C-H	C=C[C]=C(SC)C(=O)OC(C)=O + [H]	103.5
C-H	[CH]=CC=C(SC)C(=O)OC(C)=O + [H]	111.8
C-C	[CH]=C + [CH]=C(SC)C(=O)OC(C)=O	116.9

C=CC=C([SiH3])C(=O)c1ccc(C)cc1:

bond	radicals formed	bond dissociation enthalpy (kcal/mol)
C-C	C=CC=[C][SiH3] + Cc1ccc([C]=O)cc1	88.3
C-H	[CH2]c1ccc(C(=O)C([SiH3])=CC=C)cc1 + [H]	89.0
Si-H	C=CC=C([SiH2])C(=O)c1ccc(C)cc1 + [H]	89.7
C-Si	C=CC=[C]C(=O)c1ccc(C)cc1 + [SiH3]	95.0
C-C	C=CC=C([SiH3])[C]=O + Cc1cc[c]cc1	96.7
C-H	C=[C]C=C([SiH3])C(=O)c1ccc(C)cc1 + [H]	97.8
C-H	C=C[C]=C([SiH3])C(=O)c1ccc(C)cc1 + [H]	98.1
C-C	C=CC=C([SiH3])C(=O)c1cc[c]cc1 + [CH3]	103.7
C-H	C=CC=C([SiH3])C(=O)c1[c]cc(C)cc1 + [H]	111.7
C-H	[CH]=CC=C([SiH3])C(=O)c1ccc(C)cc1 + [H]	112.0
C-C	[CH]=C + [CH]=C([SiH3])C(=O)c1ccc(C)cc1	112.7
C-H	C=CC=C([SiH3])C(=O)c1c[c]c(C)cc1 + [H]	112.7

C=CC=CC(=O)Br:

bond	radicals formed	bond dissociation enthalpy (kcal/mol)
C-Br	C=CC=C[C]=O + [Br]	68.8
C-H	C=[C]C=CC(=O)Br + [H]	98.1
C-H	C=C[C]=CC(=O)Br + [H]	102.8
C-H	C=CC=[C]C(=O)Br + [H]	111.8
C-H	[CH]=CC=CC(=O)Br + [H]	112.3
C-C	[CH]=C + [CH]=CC(=O)Br	118.2

C=CC=CC(=O)C(=C)C:

bond	radicals formed	bond dissociation enthalpy (kcal/mol)
C-H	[CH2]C(=C)C(=O)C=CC=C + [H]	89.8
C-C	C=CC=C[C]=O + C=[C]C	92.6
C-C	[CH]=CC=C + C=C(C)[C]=O	96.6
C-H	C=[C]C=CC(=O)C(=C)C + [H]	97.2
C-C	C=[C]C(=O)C=CC=C + [CH3]	99.0
C-H	C=C[C]=CC(=O)C(=C)C + [H]	102.8
C-H	C=CC=[C]C(=O)C(=C)C + [H]	109.5
C-H	[CH]=C(C)C(=O)C=CC=C + [H]	110.1
C-H	[CH]=CC=CC(=O)C(=C)C + [H]	112.1
C-C	[CH]=C + [CH]=CC(=O)C(=C)C	117.5

C=CC=CC(=O)C(C)(C)C:

bond	radicals formed	bond dissociation enthalpy (kcal/mol)
C-C	C=CC=CC(=O)[C](C)C + [CH3]	77.8
C-C	C=CC=C[C]=O + C[C](C)C	79.5
C-C	[CH]=CC=C + CC(C)(C)[C]=O	95.9
C-H	C=[C]C=CC(=O)C(C)(C)C + [H]	97.3
C-H	[CH2]C(C)(C)C(=O)C=CC=C + [H]	101.1
C-H	C=C[C]=CC(=O)C(C)(C)C + [H]	103.6
C-H	C=CC=[C]C(=O)C(C)(C)C + [H]	109.5
C-H	[CH]=CC=CC(=O)C(C)(C)C + [H]	112.1
C-C	[CH]=C + [CH]=CC(=O)C(C)(C)C	117.9